Heats of reaction, computed (isolated molecules, 298.15 K, ±3 kJ/mol)

reaction                                                                                                         type                                             reaction enthalpy (kJ/mol)  Gibbs energy of reaction (kJ/mol)  log10 K
O=C(CO)c1cccc(-c2ccccc2)c1 + methane (C) = Cc1cccc(-c2ccccc2)c1 + O=CCO                                          exchange of groups with methane                  46                          33                                 -5.8
O=C(CO)c1cccc(-c2ccccc2)c1 + methane (C) = ethanol (CCO) + O=Cc1cccc(-c2ccccc2)c1                                exchange of groups with methane                  41                          30                                 -5.2
O=C(CO)c1cccc(-c2ccccc2)c1 + nitric acid (O[N+](=O)[O-]) = O=C(CO)c1cc(-c2ccccc2)cc([N+](=O)[O-])c1 + water (O)  nitration of the aromatic ring with nitric acid  -122                        -116                               20.4
O=C(CO)c1cccc(-c2ccccc2)c1 + methylamine (CN) = CN=C(CO)c1cccc(-c2ccccc2)c1 + water (O)                          imine formation with methylamine                 -2                          4                                  -0.7
O=C(CO)c1cccc(Br)c1 + hydroxylamine (NO) = OCC(=NO)c1cccc(Br)c1 + water (O)                                      oxime formation                                  -32                         -25                                4.4
O=C(CO)c1cccc(Br)c1 = O=CC(=O)c1cccc(Br)c1 + hydrogen ([H][H])                                                   loss of hydrogen from the alcohol                106                         68                                 -11.8
O=C(CO)c1cccc(Br)c1 + chlorine (ClCl) = O=C(CO)c1ccc(Cl)c(Br)c1 + hydrogen chloride (Cl)                         chlorination of the aromatic ring                -113                        -111                               19.4
O=C(CO)c1cccc(Br)c1 + methane (C) = ethanol (CCO) + O=Cc1cccc(Br)c1                                              exchange of groups with methane                  40                          30                                 -5.2